Geometry (computed, isolated molecules, Å, at the energy minimum):

O=C(OCCOB(O)O)c1nc(C(F)(F)F)nn1/C=N/O, C7H8BF3N4O6:

29
O=C(OCCOB(O)O)c1nc(C(F)(F)F)nn1/C=N/O
C 0.9679 0.8511 0.3702
H 5.3741 0.6058 -2.7568
C 2.5785 1.0023 3.5020
N 3.0599 0.8429 1.0869
H -2.3347 1.5247 -1.6313
C 2.1739 0.9254 2.0591
O -3.2119 -1.2503 -0.0399
H -3.7148 -0.4317 -1.8723
F 2.0978 -0.0383 4.1828
B -3.4156 -2.6086 -0.1102
N 2.2774 0.7941 -0.0075
O -0.0507 0.7334 -1.7753
F 3.8981 1.0092 3.6309
C -2.8668 -0.5021 -1.1841
H -3.7433 -2.6935 1.7884
H -2.0241 -0.9528 -1.7135
O 4.4141 0.6084 -2.7777
H -3.1260 -2.8493 -2.0425
O -3.7251 -3.2771 1.0297
N 0.8767 0.9345 1.6810
O -3.3322 -3.3467 -1.2533
H 2.1051 0.6638 -2.1087
F 2.0973 2.1093 4.0670
C -2.5022 0.8970 -0.7588
O -1.3261 0.9068 0.0715
C -0.1766 0.8215 -0.5762
C 2.8233 0.7093 -1.3040
H -3.2803 1.3152 -0.1285
N 4.0864 0.6955 -1.4290

Rotational constants (GHz): 0.342, 0.156, 0.123

O=C(OCCOB(O)O)c1nc(C(F)(F)F)nn1/C=N\O, C7H8BF3N4O6:

29
O=C(OCCOB(O)O)c1nc(C(F)(F)F)nn1/C=N\O
F -4.4765 -2.2704 -1.2063
O 1.5211 2.9792 0.9769
C 0.0772 -3.7780 0.4057
C 1.0861 -0.8651 -0.0030
F -4.2077 -0.2545 -0.4915
C -2.2979 -1.5631 -0.7753
N -0.6724 -2.6669 -0.0645
H -2.1055 -4.5363 0.0029
O 1.9995 -1.5708 0.3485
O -1.6237 -5.3193 0.3309
O 0.3086 4.7275 2.0011
N -0.3304 -4.9736 0.5887
O 1.1505 0.4357 -0.2129
C 2.4474 1.0232 0.0175
H 1.8098 2.7581 -1.0604
H 0.1468 4.0513 2.6595
O 1.3790 5.0851 -0.0771
C 2.2913 2.5089 -0.1152
N -1.3028 -0.6600 -0.7109
C -0.2889 -1.3737 -0.2612
N -1.9762 -2.7854 -0.3969
F -3.6430 -0.7638 -2.5032
H 3.2824 2.9658 -0.1037
H 3.1455 0.6346 -0.7225
B 1.0663 4.2656 0.9663
H 2.7899 0.7477 1.0124
H 0.9958 5.9569 0.0251
C -3.6777 -1.2106 -1.2500
H 1.1059 -3.5478 0.6191

Rotational constants (GHz): 0.395, 0.149, 0.116

CN(CP(C)C)[C@@]1(S)CCN1/C(C#N)=N/c1cnon1, C11H17N6OPS:

37
CN(CP(C)C)[C@@]1(S)CCN1/C(C#N)=N/c1cnon1
H -2.8262 -1.8229 3.6229
N 0.9007 -1.5681 0.2938
H 1.3030 -3.5920 -0.2322
C -0.9836 4.7412 -1.2946
H -1.4726 -0.3182 -2.5198
H -0.9060 -2.7047 0.3085
H 1.4620 -3.1728 1.4833
C -0.0021 3.7122 -1.3495
C 0.3006 -1.6817 -2.2468
H -1.2102 0.5881 2.2424
H 0.9479 -2.0457 -3.0382
C 0.3906 1.4645 -0.9600
N -0.2349 2.3761 -1.6190
N 1.1774 4.2539 -1.1872
H -2.7611 -2.9925 2.3083
N 1.9606 1.8949 1.0807
O 0.9459 5.5921 -1.0172
H -1.1034 -0.9433 0.3124
C 1.6391 -2.8172 0.4716
H -0.0029 0.2239 -3.3651
C -0.5281 0.0106 2.8706
P -0.6568 -1.7876 2.5475
H -0.7642 0.2029 3.9169
H 2.7023 -2.6580 0.3331
H 0.4923 0.3413 2.6866
C 1.0360 -1.0212 -1.0349
N -0.3926 5.8776 -1.0816
C 1.2796 1.7160 0.1632
C -2.4829 -1.9809 2.6013
N 0.1827 0.1634 -1.2501
H -2.9892 -1.2669 1.9488
H -0.3793 -2.4682 -1.9306
S 2.7766 -0.7565 -1.5007
H 3.1313 -0.1432 -0.3633
C -0.3853 -0.3273 -2.5067
H -2.0517 4.6710 -1.3941
C -0.4954 -1.7609 0.7000

Rotational constants (GHz): 0.420, 0.184, 0.155